## Calculated conformers (isolated molecules, atoms numbered as in the SMILES, hydrogens last, ±0.4 kJ/mol)

### C[Si](C)(C)[C@@H]1C[C@@H]2[C@@H]1OCN[C@H]2S(=O)(=O)[C@@H](O)NC(N)=O

conformer: shape | energy above the lowest (kJ/mol)
1: C1-Si2-C5-C6 -69°; N11-C12-S13-O14 59°; C12-S13-C16-O17 160°; S13-C16-O17-H41 -41°; S13-C16-N18-C19 88°; hydrogen bond O17-H···O14 2.22 Å | 0.00
2: C1-Si2-C5-C6 -69°; N11-C12-S13-O14 54°; C12-S13-C16-O17 -45°; S13-C16-O17-H41 -170°; S13-C16-N18-C19 178°; hydrogen bond O17-H···O21 2.19 Å | 8.18
3: C1-Si2-C5-C6 170°; N11-C12-S13-O14 -52°; C12-S13-C16-O17 81°; S13-C16-O17-H41 37°; S13-C16-N18-C19 97°; C6 on C7 equatorial; C5 on C8 equatorial; S13 on C12 equatorial; hydrogen bond O17-H···O15 2.14 Å | 17.09
4: C1-Si2-C5-C6 171°; N11-C12-S13-O14 -172°; C12-S13-C16-O17 -45°; S13-C16-O17-H41 -155°; S13-C16-N18-C19 113° | 17.81
5: C1-Si2-C5-C6 49°; N11-C12-S13-O14 72°; C12-S13-C16-O17 159°; S13-C16-O17-H41 -45°; S13-C16-N18-C19 137°; hydrogen bond O17-H···O15 2.27 Å | 20.79

### C[Si](C)(C)[C@@H]1C[C@@H]2[C@H]1OCN[C@@H]2S(=O)(=O)[C@@H](O)NC(N)=O

1: C1-Si2-C5-C6 171°; N11-C12-S13-O14 -177°; C12-S13-C16-O17 57°; S13-C16-O17-H41 87°; S13-C16-N18-C19 -82°; C6 on C7 axial; C5 on C8 axial; S13 on C12 equatorial; hydrogen bond O17-H···O21 1.77 Å | 0.00
2: C1-Si2-C5-C6 172°; N11-C12-S13-O14 -178°; C12-S13-C16-O17 43°; S13-C16-O17-H41 -176°; S13-C16-N18-C19 177°; C6 on C7 axial; C5 on C8 axial; S13 on C12 equatorial; hydrogen bond O17-H···O21 2.26 Å | 2.24
3: C1-Si2-C5-C6 -69°; N11-C12-S13-O14 -46°; C12-S13-C16-O17 77°; S13-C16-O17-H41 54°; S13-C16-N18-C19 166°; C6 on C7 axial; C5 on C8 axial; S13 on C12 equatorial; hydrogen bond N20-H···O17 2.18 Å | 4.69
4: C1-Si2-C5-C6 171°; N11-C12-S13-O14 -48°; C12-S13-C16-O17 63°; S13-C16-O17-H41 56°; S13-C16-N18-C19 113°; C6 on C7 axial; C5 on C8 axial; S13 on C12 equatorial | 5.85
5: C1-Si2-C5-C6 170°; N11-C12-S13-O14 -166°; C12-S13-C16-O17 -170°; S13-C16-O17-H41 46°; S13-C16-N18-C19 92°; C6 on C7 axial; C5 on C8 axial; S13 on C12 equatorial; hydrogen bond O17-H···O15 2.30 Å | 6.27